Computed bonds broken and formed (isolated molecules, 298.15 K, bond dissociation enthalpies in kJ/mol, ±2 kJ/mol)

CC(C)(C)c1cccc(C(=O)OCC(N)=O)c1 + water (O) -> hydroxylamine (NO) + CC(C)(C)c1cccc(C(=O)OCC=O)c1; broken N-C in CC(C)(C)c1cccc(C(=O)OCC(N)=O)c1 417.9, O-H in water (O) 496.4; formed N-O in hydroxylamine (NO) 265.9, C-H in CC(C)(C)c1cccc(C(=O)OCC=O)c1 374.6; ΔH 914.3 - 640.5 = 273.8 kJ/mol

COC=CCOO + hydrogen chloride (Cl) -> OOCC=COCCl + hydrogen ([H][H]); broken C-H in COC=CCOO 414.1, Cl-H in hydrogen chloride (Cl) 431.1; formed C-Cl in OOCC=COCCl 344.9, H-H in hydrogen ([H][H]) 435.4; ΔH 845.2 - 780.3 = 64.9 kJ/mol

O=CCCCCCBr + methane (C) -> CC(C=O)CCCCBr + hydrogen ([H][H]); broken C-H in O=CCCCCCBr 379.1, C-H in methane (C) 438.0; formed C-C in CC(C=O)CCCCBr 331.6, H-H in hydrogen ([H][H]) 435.4; ΔH 817.1 - 767.0 = 50.1 kJ/mol